Computed bond dissociation enthalpies (isolated molecules, 298.15 K, ±0.02 eV)

COc1ccc(CC=C=CC2CCC2)cc1:

| bond | radicals formed | bond dissociation enthalpy (eV) |
| --- | --- | --- |
| C-O | [CH3] (methyl radical) + [O]c1ccc(CC=C=CC2CCC2)cc1 | 2.772 |
| C-C | [CH2]c1ccc(OC)cc1 + [CH]=C=CC1CCC1 | 2.946 |
| C-H | COc1ccc([CH]C=C=CC2CCC2)cc1 + [H] (hydrogen atom) | 3.527 |
| C-C | [CH]=C=CCc1ccc(OC)cc1 + [CH]1CCC1 | 3.580 |
| C-H | COc1ccc(CC=C=C[C]2CCC2)cc1 + [H] (hydrogen atom) | 3.789 |
| C-H | COc1ccc(CC=C=[C]C2CCC2)cc1 + [H] (hydrogen atom) | 3.817 |
| C-H | COc1ccc(C[C]=C=CC2CCC2)cc1 + [H] (hydrogen atom) | 3.882 |
| C-C | COc1cc[c]cc1 + [CH2]C=C=CC1CCC1 | 4.018 |
| C-H | [CH2]Oc1ccc(CC=C=CC2CCC2)cc1 + [H] (hydrogen atom) | 4.230 |
| C-H | COc1ccc(CC=C=CC2C[CH]C2)cc1 + [H] (hydrogen atom) | 4.338 |
| C-H | COc1ccc(CC=C=CC2[CH]CC2)cc1 + [H] (hydrogen atom) | 4.367 |
| C-O | C[O] (methoxy radical) + C(=CCc1cc[c]cc1)=CC1CCC1 | 4.421 |
| C-H | COc1c[c]c(CC=C=CC2CCC2)cc1 + [H] (hydrogen atom) | 4.887 |
| C-H | COc1[c]cc(CC=C=CC2CCC2)cc1 + [H] (hydrogen atom) | 4.918 |

CP(C)C=C=CCO:

| bond | radicals formed | bond dissociation enthalpy (eV) |
| --- | --- | --- |
| C-P | C[P]C + [CH]=C=CCO | 2.829 |
| C-P | [CH3] (methyl radical) + C[P]C=C=CCO | 3.034 |
| C-C | [CH]=C=CP(C)C + [CH2]O | 3.244 |
| C-H | CP(C)C=C=C[CH]O + [H] (hydrogen atom) | 3.482 |
| C-O | [CH2]C=C=CP(C)C + [OH] (hydroxyl radical) | 3.508 |
| C-H | CP(C)[C]=C=CCO + [H] (hydrogen atom) | 3.704 |
| C-H | CP(C)C=C=[C]CO + [H] (hydrogen atom) | 3.839 |
| C-H | [CH2]P(C)C=C=CCO + [H] (hydrogen atom) | 4.249 |
| O-H | CP(C)C=C=CC[O] + [H] (hydrogen atom) | 4.580 |

CP(C)CC=C=CC1CCC1:

| bond | radicals formed | bond dissociation enthalpy (eV) |
| --- | --- | --- |
| C-P | C[P]C + [CH2]C=C=CC1CCC1 | 2.649 |
| C-C | [CH2]P(C)C + [CH]=C=CC1CCC1 | 3.222 |
| C-P | [CH3] (methyl radical) + C[P]CC=C=CC1CCC1 | 3.227 |
| C-C | [CH]=C=CCP(C)C + [CH]1CCC1 | 3.457 |
| C-H | CP(C)[CH]C=C=CC1CCC1 + [H] (hydrogen atom) | 3.734 |
| C-H | CP(C)CC=C=C[C]1CCC1 + [H] (hydrogen atom) | 3.735 |
| C-H | CP(C)CC=C=[C]C1CCC1 + [H] (hydrogen atom) | 3.751 |
| C-H | CP(C)C[C]=C=CC1CCC1 + [H] (hydrogen atom) | 3.755 |
| C-H | [CH2]P(C)CC=C=CC1CCC1 + [H] (hydrogen atom) | 4.226 |
| C-H | CP(C)CC=C=CC1C[CH]C1 + [H] (hydrogen atom) | 4.341 |
| C-H | CP(C)CC=C=CC1[CH]CC1 + [H] (hydrogen atom) | 4.365 |

CP(C)CC=C=Cc1ccncc1:

| bond | radicals formed | bond dissociation enthalpy (eV) |
| --- | --- | --- |
| C-P | C[P]C + [CH2]C=C=Cc1ccncc1 | 2.675 |
| C-C | [CH2]P(C)C + [CH]=C=Cc1ccncc1 | 3.052 |
| C-P | [CH3] (methyl radical) + C[P]CC=C=Cc1ccncc1 | 3.234 |
| C-H | CP(C)C[C]=C=Cc1ccncc1 + [H] (hydrogen atom) | 3.554 |
| C-H | CP(C)CC=C=[C]c1ccncc1 + [H] (hydrogen atom) | 3.738 |
| C-H | CP(C)[CH]C=C=Cc1ccncc1 + [H] (hydrogen atom) | 3.753 |
| C-C | [CH]=C=CCP(C)C + [c]1ccncc1 | 4.106 |
| C-H | [CH2]P(C)CC=C=Cc1ccncc1 + [H] (hydrogen atom) | 4.237 |
| C-H | CP(C)CC=C=Cc1c[c]ncc1 + [H] (hydrogen atom) | 4.663 |
| C-H | CP(C)CC=C=Cc1[c]cncc1 + [H] (hydrogen atom) | 4.915 |

CS(=O)(=O)C=C=CCC1CCC1:

| bond | radicals formed | bond dissociation enthalpy (eV) |
| --- | --- | --- |
| C-S | C[S](=O)=O + [CH]=C=CCC1CCC1 | 2.607 |
| C-S | [CH3] (methyl radical) + O=[S](=O)C=C=CCC1CCC1 | 3.092 |
| C-C | [CH2]C=C=CS(C)(=O)=O + [CH]1CCC1 | 3.425 |
| C-C | [CH]=C=CS(C)(=O)=O + [CH2]C1CCC1 | 3.555 |
| C-H | CS(=O)(=O)C=C=C[CH]C1CCC1 + [H] (hydrogen atom) | 3.754 |
| C-H | CS(=O)(=O)C=C=[C]CC1CCC1 + [H] (hydrogen atom) | 3.834 |
| C-H | CS(=O)(=O)[C]=C=CCC1CCC1 + [H] (hydrogen atom) | 4.154 |
| C-H | CS(=O)(=O)C=C=CC[C]1CCC1 + [H] (hydrogen atom) | 4.284 |
| C-H | CS(=O)(=O)C=C=CCC1C[CH]C1 + [H] (hydrogen atom) | 4.332 |
| C-H | CS(=O)(=O)C=C=CCC1[CH]CC1 + [H] (hydrogen atom) | 4.344 |
| C-H | [CH2]S(=O)(=O)C=C=CCC1CCC1 + [H] (hydrogen atom) | 4.513 |

CS(=O)(=O)C=C=CCc1ccc(N)cc1:

| bond | radicals formed | bond dissociation enthalpy (eV) |
| --- | --- | --- |
| C-S | C[S](=O)=O + [CH]=C=CCc1ccc(N)cc1 | 2.687 |
| C-C | [CH]=C=CS(C)(=O)=O + [CH2]c1ccc(N)cc1 | 3.092 |
| C-S | [CH3] (methyl radical) + Nc1ccc(CC=C=C[S](=O)=O)cc1 | 3.135 |
| C-H | CS(=O)(=O)C=C=C[CH]c1ccc(N)cc1 + [H] (hydrogen atom) | 3.513 |
| C-H | CS(=O)(=O)C=C=[C]Cc1ccc(N)cc1 + [H] (hydrogen atom) | 3.908 |
| N-H | CS(=O)(=O)C=C=CCc1ccc([NH])cc1 + [H] (hydrogen atom) | 3.948 |
| C-C | [CH2]C=C=CS(C)(=O)=O + Nc1cc[c]cc1 | 4.054 |
| C-H | CS(=O)(=O)[C]=C=CCc1ccc(N)cc1 + [H] (hydrogen atom) | 4.145 |
| C-H | [CH2]S(=O)(=O)C=C=CCc1ccc(N)cc1 + [H] (hydrogen atom) | 4.509 |
| C-N | CS(=O)(=O)C=C=CCc1cc[c]cc1 + [NH2] (amino radical) | 4.541 |
| C-H | CS(=O)(=O)C=C=CCc1[c]cc(N)cc1 + [H] (hydrogen atom) | 4.883 |
| C-H | CS(=O)(=O)C=C=CCc1c[c]c(N)cc1 + [H] (hydrogen atom) | 4.912 |

CS(=O)C=C=CCO:

| bond | radicals formed | bond dissociation enthalpy (eV) |
| --- | --- | --- |
| C-S | C[S]=O + [CH]=C=CCO | 1.955 |
| C-S | [CH3] (methyl radical) + O=[S]C=C=CCO | 2.320 |
| C-H | CS(=O)C=C=C[CH]O + [H] (hydrogen atom) | 3.393 |
| C-C | [CH]=C=CS(C)=O + [CH2]O | 3.430 |
| C-O | [CH2]C=C=CS(C)=O + [OH] (hydroxyl radical) | 3.612 |
| C-H | CS(=O)C=C=[C]CO + [H] (hydrogen atom) | 4.003 |
| C-H | CS(=O)[C]=C=CCO + [H] (hydrogen atom) | 4.159 |
| C-H | [CH2]S(=O)C=C=CCO + [H] (hydrogen atom) | 4.444 |
| O-H | CS(=O)C=C=CC[O] + [H] (hydrogen atom) | 4.721 |

CS(=O)CC=C=Cc1ccc([N+](=O)[O-])cc1:

| bond | radicals formed | bond dissociation enthalpy (eV) |
| --- | --- | --- |
| C-S | C[S]=O + [CH2]C=C=Cc1ccc([N+](=O)[O-])cc1 | 1.869 |
| C-S | [CH3] (methyl radical) + O=[S]CC=C=Cc1ccc([N+](=O)[O-])cc1 | 2.395 |
| C-C | [CH2]S(C)=O + [CH]=C=Cc1ccc([N+](=O)[O-])cc1 | 3.252 |
| C-N | CS(=O)CC=C=Cc1cc[c]cc1 + O=[N+][O-] | 3.260 |
| C-H | CS(=O)C[C]=C=Cc1ccc([N+](=O)[O-])cc1 + [H] (hydrogen atom) | 3.572 |
| C-H | CS(=O)CC=C=[C]c1ccc([N+](=O)[O-])cc1 + [H] (hydrogen atom) | 3.787 |
| C-H | CS(=O)[CH]C=C=Cc1ccc([N+](=O)[O-])cc1 + [H] (hydrogen atom) | 3.853 |
| C-C | [CH]=C=CCS(C)=O + O=[N+]([O-])c1cc[c]cc1 | 4.201 |
| C-H | [CH2]S(=O)CC=C=Cc1ccc([N+](=O)[O-])cc1 + [H] (hydrogen atom) | 4.375 |
| C-H | CS(=O)CC=C=Cc1[c]cc([N+](=O)[O-])cc1 + [H] (hydrogen atom) | 4.920 |
| C-H | CS(=O)CC=C=Cc1c[c]c([N+](=O)[O-])cc1 + [H] (hydrogen atom) | 5.004 |